Calculated positions (Å), displacements from the relaxed shape (Å), forces (eV/Å, ±0.009) and work on the way back, half of force times distance (eV), a distorted molecule. Atoms in the order of the SMILES, hydrogens last

CC(=O)C[C@H]1CC[C@@H](C2CC2)CC1

Positions:
C1 2.985 1.341 -3.509
C2 2.726 0.808 -2.122
O3 3.481 1.038 -1.203
C4 1.485 -0.045 -1.956
C5 1.102 -0.332 -0.514
C6 0.586 0.922 0.189
C7 0.195 0.628 1.635
C8 -0.803 -0.418 1.423
C9 -2.199 -0.059 1.250
C10 -3.093 0.702 2.185
C11 -3.420 -0.722 1.816
C12 -0.338 -1.741 1.006
C13 0.056 -1.443 -0.438
H14 2.934 0.535 -4.242
H15 3.957 1.820 -3.546
H16 2.209 2.062 -3.770
H17 1.681 -0.980 -2.494
H18 0.658 0.432 -2.491
H19 2.002 -0.666 0.012
H20 -0.282 1.302 -0.361
H21 1.349 1.700 0.163
H22 -0.193 1.530 2.112
H23 1.095 0.336 2.184
H24 -0.958 -0.750 2.799
H25 -2.262 0.226 0.208
H26 -2.718 0.886 3.182
H27 -3.718 1.485 1.783
H28 -4.265 -0.895 1.167
H29 -3.264 -1.481 2.570
H30 0.538 -2.133 1.532
H31 -1.105 -2.518 1.036
H32 0.444 -2.348 -0.910
H33 -0.827 -1.145 -1.011

Displacements:
C1 0.000 0.000 0.000
C2 0.000 0.000 0.000
O3 0.000 0.000 0.000
C4 0.000 0.000 0.000
C5 0.000 0.000 0.000
C6 0.000 0.000 0.000
C7 0.000 0.000 0.000
C8 0.036 0.077 -0.318
C9 0.000 0.000 0.000
C10 0.000 0.000 0.000
C11 0.000 0.000 0.000
C12 0.000 0.000 0.000
C13 0.000 0.000 0.000
H14 0.000 0.000 0.000
H15 0.000 0.000 0.000
H16 0.000 0.000 0.000
H17 0.000 0.000 0.000
H18 0.000 0.000 0.000
H19 0.000 0.000 0.000
H20 0.000 0.000 0.000
H21 0.000 0.000 0.000
H22 0.000 0.000 0.000
H23 0.000 0.000 0.000
H24 0.000 0.000 0.000
H25 0.000 0.000 0.000
H26 0.000 0.000 0.000
H27 0.000 0.000 0.000
H28 0.000 0.000 0.000
H29 0.000 0.000 0.000
H30 0.000 0.000 0.000
H31 0.000 0.000 0.000
H32 0.000 0.000 0.000
H33 0.000 0.000 0.000

Forces:
C1 -0.029 -0.025 -0.018
C2 0.002 0.005 0.003
O3 0.009 -0.007 0.008
C4 -0.011 -0.005 -0.017
C5 0.013 -0.031 0.087
C6 0.973 0.997 -0.274
C7 1.000 1.272 -1.933
C8 -1.497 -2.557 10.660
C9 -0.912 0.847 -2.351
C10 0.323 -0.021 0.080
C11 0.309 -0.163 0.060
C12 0.589 -0.436 -2.384
C13 0.531 -1.045 -0.792
H14 -0.002 0.015 0.015
H15 0.016 0.009 -0.003
H16 0.006 0.000 0.005
H17 -0.006 0.015 0.014
H18 0.004 -0.002 0.002
H19 -0.002 0.003 -0.002
H20 -0.014 0.011 0.039
H21 0.065 0.054 -0.224
H22 -0.220 -0.201 -0.022
H23 -0.296 -0.352 -0.028
H24 0.212 0.650 -2.619
H25 -1.031 0.320 -0.334
H26 0.018 -0.066 0.010
H27 0.062 -0.004 -0.043
H28 0.056 -0.004 -0.050
H29 0.044 0.039 0.039
H30 -0.131 0.408 0.175
H31 -0.112 0.261 0.106
H32 0.067 0.027 -0.229
H33 -0.037 -0.015 0.018

Work:
C1 0.000
C2 0.000
O3 0.000
C4 0.000
C5 0.000
C6 0.000
C7 0.000
C8 1.820
C9 0.000
C10 0.000
C11 0.000
C12 0.000
C13 0.000
H14 0.000
H15 0.000
H16 0.000
H17 0.000
H18 0.000
H19 0.000
H20 0.000
H21 0.000
H22 0.000
H23 0.000
H24 0.000
H25 0.000
H26 0.000
H27 0.000
H28 0.000
H29 0.000
H30 0.000
H31 0.000
H32 0.000
H33 0.000

Sum of the work: 1.820 eV. Energy above the relaxed shape: 2.191 eV